Conformers of CCOc1cc(C(F)F)cc2c1CCCCC2 (computed, gas phase, atoms numbered as in the SMILES, hydrogens last, ±0.4 kJ/mol):

conformer: shape | ΔE (kJ/mol)
- 1: C1-C2-O3-C4 179°; C2-O3-C4-C5 1°; C5-C6-C7-F8 -33° | 0.00
- 2: C1-C2-O3-C4 75°; C2-O3-C4-C5 8°; C5-C6-C7-F8 -30° | 4.95
- 3: C1-C2-O3-C4 -79°; C2-O3-C4-C5 -3°; C5-C6-C7-F8 -149° | 5.35
- 4: C1-C2-O3-C4 -178°; C2-O3-C4-C5 -84°; C5-C6-C7-F8 32° | 9.30